# Calculated geometry (gas phase, Å, at the energy minimum)

14
C4H8OS
C -0.925 1.461 -0.375
H 1.908 -0.185 -1.393
C 0.511 -0.593 -0.097
H -0.543 -1.372 1.608
H -1.106 2.504 -0.165
H 0.765 -2.411 1.012
S -2.173 0.644 -1.311
H -0.182 -1.039 -0.819
C 0.155 0.845 0.114
C 0.464 -1.382 1.195
H 1.147 -0.943 1.921
H 0.846 1.419 0.720
O 1.846 -0.703 -0.588
H -2.712 1.753 -1.822
SMILES: C[C@H](O)/C=C\S